## Conformers (computed, gas phase, atoms numbered as in the SMILES, hydrogens last, ±0.1 kcal/mol)

### Cc1ccc(CCc2ccco2)cc1

conformer: shape | relative energy (kcal/mol)
1: C4-C5-C6-C7 -89°; C5-C6-C7-C8 -60°; C6-C7-C8-C9 111° | 0.00
2: C4-C5-C6-C7 -87°; C5-C6-C7-C8 61°; C6-C7-C8-C9 -114° | 0.00
3: C4-C5-C6-C7 -96°; C5-C6-C7-C8 -180°; C6-C7-C8-C9 -116° | 0.67
4: C4-C5-C6-C7 -82°; C5-C6-C7-C8 179°; C6-C7-C8-C9 1° | 0.95
5: C4-C5-C6-C7 -49°; C5-C6-C7-C8 -65°; C6-C7-C8-C9 7° | 1.61

### ClCCC1CCC1

1: Cl1-C2-C3-C4 65°; C2-C3-C4-C5 170° | 0.00
2: Cl1-C2-C3-C4 -179°; C2-C3-C4-C5 174° | 0.26
3: Cl1-C2-C3-C4 -66°; C2-C3-C4-C5 -176° | 0.76
4: Cl1-C2-C3-C4 -67°; C2-C3-C4-C5 -74° | 0.94
5: Cl1-C2-C3-C4 -180°; C2-C3-C4-C5 -54° | 1.81

### ClCC[C@H]1CO1

1: Cl1-C2-C3-C4 -66°; C2-C3-C4-C5 -141° | 0.00
2: Cl1-C2-C3-C4 -180°; C2-C3-C4-C5 -141° | 0.41
3: Cl1-C2-C3-C4 -65°; C2-C3-C4-C5 99° | 0.64
4: Cl1-C2-C3-C4 178°; C2-C3-C4-C5 91° | 1.30
5: Cl1-C2-C3-C4 63°; C2-C3-C4-C5 -161° | 2.23

### ClCCCC1CCC1

1: Cl1-C2-C3-C4 65°; C2-C3-C4-C5 180°; C3-C4-C5-C6 67° | 0.00
2: Cl1-C2-C3-C4 -65°; C2-C3-C4-C5 -177°; C3-C4-C5-C6 173° | 0.00
3: Cl1-C2-C3-C4 179°; C2-C3-C4-C5 180°; C3-C4-C5-C6 -173° | 0.09
4: Cl1-C2-C3-C4 -60°; C2-C3-C4-C5 -58°; C3-C4-C5-C6 -167° | 0.10
5: Cl1-C2-C3-C4 63°; C2-C3-C4-C5 63°; C3-C4-C5-C6 -78° | 0.40

### ClCCCOc1ccccc1

1: Cl1-C2-C3-C4 -66°; C2-C3-C4-O5 -62°; C3-C4-O5-C6 -179°; C4-O5-C6-C7 0° | 0.00
2: Cl1-C2-C3-C4 178°; C2-C3-C4-O5 62°; C3-C4-O5-C6 -179°; C4-O5-C6-C7 -1° | 0.73
3: Cl1-C2-C3-C4 -64°; C2-C3-C4-O5 -173°; C3-C4-O5-C6 180°; C4-O5-C6-C7 2° | 1.10
4: Cl1-C2-C3-C4 -66°; C2-C3-C4-O5 -59°; C3-C4-O5-C6 -78°; C4-O5-C6-C7 -4° | 1.16

### Clc1ccc(CCCc2ccccc2)cc1

1: C4-C5-C6-C7 -116°; C5-C6-C7-C8 61°; C6-C7-C8-C9 60°; C7-C8-C9-C10 -119° | 0.00
2: C4-C5-C6-C7 -88°; C5-C6-C7-C8 179°; C6-C7-C8-C9 63°; C7-C8-C9-C10 -105° | 0.51
3: C4-C5-C6-C7 105°; C5-C6-C7-C8 -63°; C6-C7-C8-C9 -179°; C7-C8-C9-C10 88° | 0.62
4: C4-C5-C6-C7 89°; C5-C6-C7-C8 180°; C6-C7-C8-C9 180°; C7-C8-C9-C10 -89° | 0.87
5: C4-C5-C6-C7 -105°; C5-C6-C7-C8 176°; C6-C7-C8-C9 178°; C7-C8-C9-C10 -102° | 1.06